Electron affinities of radicals, computed (isolated molecules, 298.15 K, ±3 kJ/mol)

| radical | anion | electron affinity (kJ/mol) |
| --- | --- | --- |
| CC(C)(C)OC1CC(C[NH])NCCC(Cl)(OC(F)(F)F)C1 | CC(C)(C)OC1CC(C[NH-])NCCC(Cl)(OC(F)(F)F)C1 | 153.1 |
| CC(C)(C)OC1CC(CN)[N]CCC(Cl)(OC(F)(F)F)C1 | CC(C)(C)OC1CC(CN)[N-]CCC(Cl)(OC(F)(F)F)C1 | 152.4 |